# Computed reaction enthalpies from bond strengths (isolated molecules, 298.15 K, bond dissociation enthalpies in kJ/mol, from a machine-learned potential, ±2 kJ/mol)

Cc1ccc(CCCCl)cc1 + bromine, BrBr → hydrogen bromide, Br + Cc1ccc(CCC(Cl)Br)cc1
Broken: H-C in Cc1ccc(CCCCl)cc1 410, Br-Br in bromine, BrBr 192
Formed: H-Br in hydrogen bromide, Br 365, C-Br in Cc1ccc(CCC(Cl)Br)cc1 277
ΔH = 602 - 642 = -40 kJ/mol